A relaxed molecule, calculated positions (Å). Atoms in no particular order

16
C5H9ClS
C -1.145 -2.061 -0.699
H 0.932 1.588 -1.012
H -1.395 0.862 -1.007
C -0.387 1.725 0.757
H 2.518 0.870 0.847
Cl 2.404 -0.949 -0.620
C 0.621 1.046 -0.129
S -1.352 -0.898 0.663
H -1.452 -3.037 -0.330
C 1.695 0.241 0.522
H -1.783 -1.782 -1.535
H 1.308 -0.328 1.362
H -0.106 -2.101 -1.014
H -0.712 2.722 0.509
C -0.820 0.592 -0.131
H -0.328 1.511 1.817

SMILES: CS[C@H]1C[C@H]1CCl